Calculated isomers of C13H17BN4O6 (gas phase, 298.15 K, ±0.015 eV):

isomer: relative enthalpy (eV)
N[C@](B(O)O)([C@H](O)Oc1ccc2c(c1)CCN2)[C@@H](O)c1cnno1: 0.000
N[C@@](B(O)O)([C@H](O)Oc1ccc2c(c1)CCN2)[C@H](O)c1cnno1: 0.100
N[C@@](B(O)O)([C@H](O)Oc1ccc2c(c1)CCN2)[C@@H](O)c1cnno1: 0.102
N[C@@](B(O)O)([C@@H](O)Oc1ccc2c(c1)CCN2)[C@@H](O)c1cnno1: 0.234